Calculated tautomeric equilibria (isolated molecules, 298.15 K, machine-learned potential, ±1.7 kJ/mol)

tautomer A	tautomer B	ΔH (A to B) (kJ/mol)	ΔG (A to B) (kJ/mol)
C=Cc1cccc(S)c1	C=CC1=CC=CC(=S)C1	89.8	91.9
CC#CC1CCC(=O)N1	CC#CC1CCC(O)=N1	49.2	49.4
CC#CC1CCC(=O)N1	CC#CC1CC=C(O)N1	110.7	110.3
COCCC(=S)CF	COCC=C(S)CF	0.5	-3.3
COCCC(=S)CF	COCCC(S)=CF	-3.3	-5.8